Computed conformers (isolated molecules, atoms numbered as in the SMILES, hydrogens last, machine-learned potential, ±0.1 kcal/mol)

NCO[SiH2]Cl

conformer  shape                                                     relative energy (kcal/mol)
1          H6-N1-C2-O3 59°; N1-C2-O3-Si4 173°; C2-O3-Si4-Cl5 -61°    0.00
2          H6-N1-C2-O3 -101°; N1-C2-O3-Si4 -32°; C2-O3-Si4-Cl5 -54°  1.15
3          H6-N1-C2-O3 60°; N1-C2-O3-Si4 -180°; C2-O3-Si4-Cl5 179°   2.19
4          H6-N1-C2-O3 -90°; N1-C2-O3-Si4 -31°; C2-O3-Si4-Cl5 -164°  2.29
5          H6-N1-C2-O3 -84°; N1-C2-O3-Si4 -168°; C2-O3-Si4-Cl5 -64°  4.05

11
NCO[SiH2]Cl conformer 1, 0.00 kcal/mol
N 1.7076 -1.2551 -0.2605
C 0.7909 -0.1939 -0.4788
O -0.4143 -0.3460 0.2966
Si -1.5828 0.7708 0.3982
Cl -0.8479 2.5031 1.2119
H 1.2957 -2.1455 -0.4995
H 1.9934 -1.2904 0.7072
H 0.5169 -0.1668 -1.5330
H 1.2636 0.7478 -0.2030
H -2.6157 0.2384 1.2868
H -2.1073 1.1375 -0.9260

11
NCO[SiH2]Cl conformer 2, 1.15 kcal/mol
N -1.1560 0.6672 0.4153
C -0.2125 0.9592 -0.6284
O 0.5238 -0.2011 -0.9922
Si 0.8791 -1.3703 0.0813
Cl 1.8223 -0.5801 1.7267
H -2.1006 0.5487 0.0884
H -1.1307 1.3290 1.1725
H -0.6847 1.3077 -1.5447
H 0.4909 1.7140 -0.2799
H 1.8377 -2.2374 -0.6084
H -0.2693 -2.1368 0.5693

11
NCO[SiH2]Cl conformer 3, 2.19 kcal/mol
N -1.8611 1.0695 0.0984
C -0.9702 -0.0113 -0.1332
O 0.3946 0.3326 0.1654
Si 1.6270 -0.7103 -0.0118
Cl 3.3242 0.2760 0.5114
H -1.6185 1.8647 -0.4747
H -1.8312 1.3601 1.0650
H -1.0349 -0.3051 -1.1813
H -1.2640 -0.8528 0.4946
H 1.7578 -1.1496 -1.4100
H 1.4763 -1.8738 0.8762

11
NCO[SiH2]Cl conformer 4, 2.29 kcal/mol
N -1.2208 0.2431 -0.6239
C -0.7439 0.5983 0.6949
O 0.6639 0.4902 0.7331
Si 1.3654 -0.6465 -0.2154
Cl 3.2538 -0.8413 0.5480
H -1.2772 1.0386 -1.2420
H -2.1168 -0.2179 -0.5989
H -0.9838 1.6189 0.9913
H -1.1829 -0.0929 1.4155
H 1.5331 -0.2362 -1.6117
H 0.7093 -1.9543 -0.0910

NCO[SiH2]c1ccncc1

conformer  shape                                                                        relative energy (kcal/mol)
1          H11-N1-C2-O3 59°; N1-C2-O3-Si4 -179°; C2-O3-Si4-C5 -63°; O3-Si4-C5-C6 129°   0.00
2          H11-N1-C2-O3 -59°; N1-C2-O3-Si4 -172°; C2-O3-Si4-C5 60°; O3-Si4-C5-C6 52°    0.00
3          H11-N1-C2-O3 60°; N1-C2-O3-Si4 -176°; C2-O3-Si4-C5 171°; O3-Si4-C5-C6 -23°   0.38
4          H11-N1-C2-O3 165°; N1-C2-O3-Si4 -116°; C2-O3-Si4-C5 51°; O3-Si4-C5-C6 -150°  2.90
5          H11-N1-C2-O3 160°; N1-C2-O3-Si4 179°; C2-O3-Si4-C5 -58°; O3-Si4-C5-C6 125°   4.14

NCO[SiH3]

conformer  shape                                relative energy (kcal/mol)
1          H5-N1-C2-O3 -60°; N1-C2-O3-Si4 179°  0.00
2          H5-N1-C2-O3 79°; N1-C2-O3-Si4 177°   4.19

11
NCO[SiH3] conformer 1, 0.00 kcal/mol
N 1.6907 0.1249 -1.2815
C 0.3699 0.3044 -0.7837
O 0.1662 -0.3520 0.4727
Si -1.2626 -0.2652 1.2680
H 2.3685 0.4969 -0.6315
H 1.8921 -0.8571 -1.4079
H 0.1826 1.3723 -0.6598
H -0.3377 -0.0980 -1.5105
H -2.3598 -0.8099 0.4398
H -1.1139 -1.0536 2.4983
H -1.5961 1.1374 1.5962

11
NCO[SiH3] conformer 2, 4.19 kcal/mol
N -1.8967 -0.3873 -0.6941
C -0.6469 0.2680 -0.4222
O 0.1652 -0.6180 0.3211
Si 1.6991 -0.2425 0.7476
H -2.5062 -0.3663 0.1107
H -2.3729 0.0530 -1.4671
H -0.7493 1.1990 0.1496
H -0.1739 0.5006 -1.3796
H 1.7339 0.9585 1.6102
H 2.2283 -1.4038 1.4734
H 2.5195 0.0388 -0.4498

NC[SiH2]OCCc1ccccc1

conformer  shape                                                                                            relative energy (kcal/mol)
1          H13-N1-C2-Si3 169°; N1-C2-Si3-O4 58°; C2-Si3-O4-C5 -82°; Si3-O4-C5-C6 141°; O4-C5-C6-C7 -66°     0.00
2          H13-N1-C2-Si3 173°; N1-C2-Si3-O4 170°; C2-Si3-O4-C5 -67°; Si3-O4-C5-C6 127°; O4-C5-C6-C7 -65°    1.23
3          H13-N1-C2-Si3 -172°; N1-C2-Si3-O4 -170°; C2-Si3-O4-C5 -70°; Si3-O4-C5-C6 127°; O4-C5-C6-C7 -64°  1.46
4          H13-N1-C2-Si3 58°; N1-C2-Si3-O4 -53°; C2-Si3-O4-C5 149°; Si3-O4-C5-C6 99°; O4-C5-C6-C7 -60°      1.47
5          H13-N1-C2-Si3 67°; N1-C2-Si3-O4 -50°; C2-Si3-O4-C5 92°; Si3-O4-C5-C6 104°; O4-C5-C6-C7 177°      2.56